Calculated acidities (isolated molecules, 298.15 K, ±0.6 kcal/mol):

**C1Cc2nn[nH]c2C1**

ion formed: atom | deprotonation enthalpy (kcal/mol)
C1Cc2nn[n-]c2C1: N | 343.2

**O=CCOc1cccc(Cc2ccccc2)c1**

O=C[CH-]Oc1cccc(Cc2ccccc2)c1: C | 356.5